Computed electron affinities of radicals (isolated molecules, 298.15 K, machine-learned potential, ±0.03 eV):

radical,anion,electron affinity (eV)
CC(=O)O[CH]C(=O)c1cccc(S)c1,CC(=O)O[CH-]C(=O)c1cccc(S)c1,2.275
[CH2]C(=O)OCC(=O)c1cccc(S)c1,[CH2-]C(=O)OCC(=O)c1cccc(S)c1,2.284
CC(=O)OCC(=O)c1cccc([S])c1,CC(=O)OCC(=O)c1cccc([S-])c1,2.779